## Conformers (calculated, isolated molecules, atoms numbered as in the SMILES, hydrogens last, ±0.4 kJ/mol)

### C=C(C)C[C@H](F)c1ccccc1

conformer: shape, relative energy (kJ/mol)
1: C1-C2-C4-C5 -107°; C2-C4-C5-F6 -173°; C4-C5-C7-C8 -97°, 0.00
2: C1-C2-C4-C5 -114°; C2-C4-C5-F6 -178°; C4-C5-C7-C8 -111°, 0.38
3: C1-C2-C4-C5 -102°; C2-C4-C5-F6 -66°; C4-C5-C7-C8 -93°, 0.73
4: C1-C2-C4-C5 -84°; C2-C4-C5-F6 69°; C4-C5-C7-C8 96°, 1.14

### Cl[C@H](NC1CCCCC1)c1ccnnn1

1: Cl1-C2-N3-C4 55°; C2-N3-C4-C5 59°; Cl1-C2-C10-C11 -79°; N3 on C4 equatorial, 0.00
2: Cl1-C2-N3-C4 -76°; C2-N3-C4-C5 73°; Cl1-C2-C10-C11 32°; N3 on C4 equatorial, 18.71
3: Cl1-C2-N3-C4 76°; C2-N3-C4-C5 71°; Cl1-C2-C10-C11 58°; N3 on C4 equatorial, 21.13